Bond dissociation enthalpies, computed (gas phase, 298.15 K, some bonds left out, machine-learned potential, ±1.8 kJ/mol)

COC(=O)CCCBr:

bond	radicals formed	bond dissociation enthalpy (kJ/mol)
C-O	methoxy radical, C[O] + O=[C]CCCBr	422.6
C-H	[CH2]OC(=O)CCCBr + hydrogen atom, [H]	416.6
C-H	COC(=O)CC[CH]Br + hydrogen atom, [H]	415.1
C-H	COC(=O)C[CH]CBr + hydrogen atom, [H]	407.8
C-H	COC(=O)[CH]CCBr + hydrogen atom, [H]	398.6
C-C	CO[C]=O + [CH2]CCBr	397.1
C-C	[CH2]CC(=O)OC + [CH2]Br	380.0
C-O	methyl radical, [CH3] + [O]C(=O)CCCBr	370.6
C-C	[CH2]C(=O)OC + [CH2]CBr	355.2
C-Br	[CH2]CCC(=O)OC + bromine atom, [Br]	303.0

COC(Br)CCN:

bond	radicals formed	bond dissociation enthalpy (kJ/mol)
N-H	COC(Br)CC[NH] + hydrogen atom, [H]	416.3
C-H	[CH2]OC(Br)CCN + hydrogen atom, [H]	411.8
C-H	CO[C](Br)CCN + hydrogen atom, [H]	402.8
C-H	COC(Br)C[CH]N + hydrogen atom, [H]	381.0
C-C	CO[CH]Br + [CH2]CN	379.4
C-O	methoxy radical, C[O] + NCC[CH]Br	373.1
C-N	[CH2]CC(Br)OC + amino radical, [NH2]	361.5
C-O	methyl radical, [CH3] + NCCC([O])Br	352.1
C-C	[CH2]C(Br)OC + [CH2]N	340.5
C-Br	CO[CH]CCN + bromine atom, [Br]	297.4

COCC(Br)CCN:

bond	radicals formed	bond dissociation enthalpy (kJ/mol)
N-H	COCC(Br)CC[NH] + hydrogen atom, [H]	416.6
C-H	[CH2]OCC(Br)CCN + hydrogen atom, [H]	406.6
C-H	COC[C](Br)CCN + hydrogen atom, [H]	406.4
C-H	COCC(Br)[CH]CN + hydrogen atom, [H]	405.6
C-H	COCC(Br)C[CH]N + hydrogen atom, [H]	383.5
C-C	COC[CH]Br + [CH2]CN	382.7
C-H	CO[CH]C(Br)CCN + hydrogen atom, [H]	382.4
C-N	[CH2]CC(Br)COC + amino radical, [NH2]	361.0
C-C	[CH2]OC + NCC[CH]Br	360.2
C-O	methyl radical, [CH3] + NCCC(Br)C[O]	351.6
C-O	methoxy radical, C[O] + [CH2]C(Br)CCN	349.4
C-C	[CH2]C(Br)COC + [CH2]N	341.1
C-Br	COC[CH]CCN + bromine atom, [Br]	301.1

COCCC(C)Br:

bond	radicals formed	bond dissociation enthalpy (kJ/mol)
C-H	[CH2]C(Br)CCOC + hydrogen atom, [H]	417.5
C-H	COC[CH]C(C)Br + hydrogen atom, [H]	408.6
C-H	COCC[C](C)Br + hydrogen atom, [H]	408.3
C-H	[CH2]OCCC(C)Br + hydrogen atom, [H]	403.6
C-H	CO[CH]CC(C)Br + hydrogen atom, [H]	398.9
C-C	[CH2]COC + C[CH]Br	379.6
C-C	COCC[CH]Br + methyl radical, [CH3]	378.3
C-O	methoxy radical, C[O] + [CH2]CC(C)Br	363.6
C-C	[CH2]OC + [CH2]C(C)Br	358.1
C-O	methyl radical, [CH3] + CC(Br)CC[O]	351.9
C-Br	C[CH]CCOC + bromine atom, [Br]	303.0

CSCCC(C)Br:

bond	radicals formed	bond dissociation enthalpy (kJ/mol)
C-H	[CH2]C(Br)CCSC + hydrogen atom, [H]	420.3
C-H	CSCC[C](C)Br + hydrogen atom, [H]	409.5
C-H	CSC[CH]C(C)Br + hydrogen atom, [H]	401.0
C-H	[CH2]SCCC(C)Br + hydrogen atom, [H]	390.0
C-H	CS[CH]CC(C)Br + hydrogen atom, [H]	388.1
C-C	CSCC[CH]Br + methyl radical, [CH3]	377.0
C-C	[CH2]CSC + C[CH]Br	371.3
C-C	[CH2]SC + [CH2]C(C)Br	336.0
C-S	C[S] + [CH2]CC(C)Br	307.4
C-S	methyl radical, [CH3] + CC(Br)CC[S]	306.3
C-Br	C[CH]CCSC + bromine atom, [Br]	301.6

FC(Br)CCS:

bond	radicals formed	bond dissociation enthalpy (kJ/mol)
C-F	fluorine atom, [F] + SCC[CH]Br	465.8
C-H	F[C](Br)CCS + hydrogen atom, [H]	413.3
C-H	FC(Br)[CH]CS + hydrogen atom, [H]	406.8
C-H	FC(Br)C[CH]S + hydrogen atom, [H]	393.3
C-C	F[CH]Br + [CH2]CS	384.9
S-H	FC(Br)CC[S] + hydrogen atom, [H]	364.4
C-C	[CH2]C(F)Br + [CH2]S	346.5
C-S	[CH2]CC(F)Br + sulfanyl radical, [SH]	313.1
C-Br	F[CH]CCS + bromine atom, [Br]	296.0

FCCCC(S)Br:

bond	radicals formed	bond dissociation enthalpy (kJ/mol)
C-F	fluorine atom, [F] + [CH2]CCC(S)Br	472.1
C-H	FC[CH]CC(S)Br + hydrogen atom, [H]	418.5
C-H	F[CH]CCC(S)Br + hydrogen atom, [H]	415.5
C-H	FCC[CH]C(S)Br + hydrogen atom, [H]	406.6
C-H	FCCC[C](S)Br + hydrogen atom, [H]	388.0
C-C	[CH2]F + [CH2]CC(S)Br	386.7
C-C	[CH2]CF + [CH2]C(S)Br	372.4
S-H	FCCCC([S])Br + hydrogen atom, [H]	367.2
C-C	[CH2]CCF + S[CH]Br	353.4
C-S	FCCC[CH]Br + sulfanyl radical, [SH]	299.0
C-Br	FCCC[CH]S + bromine atom, [Br]	264.7

NCC(Br)CCCl:

bond	radicals formed	bond dissociation enthalpy (kJ/mol)
N-H	[NH]CC(Br)CCCl + hydrogen atom, [H]	421.6
C-H	NC[C](Br)CCCl + hydrogen atom, [H]	413.5
C-H	NCC(Br)C[CH]Cl + hydrogen atom, [H]	410.5
C-H	NCC(Br)[CH]CCl + hydrogen atom, [H]	405.8
C-C	NC[CH]Br + [CH2]CCl	376.3
C-C	[CH2]C(Br)CN + [CH2]Cl	364.3
C-Cl	[CH2]CC(Br)CN + chlorine atom, [Cl]	359.2
C-N	amino radical, [NH2] + [CH2]C(Br)CCCl	354.5
C-C	[CH2]N + ClCC[CH]Br	350.1
C-Br	NC[CH]CCCl + bromine atom, [Br]	303.9